Geometry and vibrations (computed, gas phase, Å, at the energy minimum):

**CN(CN(C)c1c(Cl)cc(F)c2ccnnc12)c1nncc(Br)n1, C14H12BrClFN7**

36
CN(CN(C)c1c(Cl)cc(F)c2ccnnc12)c1nncc(Br)n1 C14H12BrClFN7
H 4.693 -0.655 2.954
H -1.420 3.860 0.220
N -0.865 2.213 -0.897
F 2.097 -4.286 0.879
C -0.026 -0.712 0.840
C -1.798 3.293 -0.627
H -1.003 1.070 2.808
H 3.914 -2.847 2.009
C -0.486 -0.342 -3.205
N 1.780 0.355 1.968
H -1.874 3.944 -1.493
C -1.055 1.450 -1.998
C 2.015 -1.994 1.416
C 1.284 -0.785 1.411
N -0.751 0.489 0.778
C 3.720 -0.767 2.499
H -2.799 2.921 -0.399
H -2.288 1.568 1.683
H 0.876 1.330 -0.200
C 1.400 -3.143 0.874
N 2.968 0.363 2.502
H -0.314 -4.004 -0.039
C -0.565 -1.885 0.357
H -2.173 -0.116 2.179
N -2.187 1.095 -3.955
C 3.296 -1.963 1.981
C -0.087 1.636 0.191
Cl -2.151 -1.894 -0.312
Br 0.546 -1.904 -3.462
H 0.075 2.425 0.925
N -0.261 0.360 -2.136
H -1.646 -0.573 -5.036
N -2.007 1.832 -2.869
C -1.457 0.007 -4.147
C -1.590 0.770 1.932
C 0.139 -3.113 0.368

Frequencies (harmonic, cm-1): 11, 27, 31, 46, 61, 91, 97, 107, 141, 142, 159, 171, 189, 193, 205, 226, 249, 265, 273, 282, 316, 337, 366, 376, 414, 428, 452, 471, 502, 511, 526, 562, 604, 623, 641, 650, 665, 692, 719, 732, 803, 817, 825, 844, 858, 873, 888, 898, 936, 985, 993, 1011, 1028, 1047, 1086, 1093, 1112, 1132, 1141, 1148, 1153, 1157, 1187, 1208, 1215, 1256, 1272, 1282, 1320, 1326, 1368, 1400, 1414, 1419, 1426, 1447, 1454, 1467, 1482, 1488, 1497, 1512, 1521, 1531, 1532, 1558, 1582, 1589, 1634, 1655, 2992, 3031, 3070, 3088, 3116, 3127, 3156, 3160, 3207, 3222, 3225, 3230
Zero-point energy: 7.008 eV
Entropy at 298.15 K (vibrations below 60 cm^-1 counted as 60): 642.7 J/(mol K)
Rotational constants (GHz): 0.251, 0.168, 0.128

**CC(=O)O[C@H]1CC[C@H](C(F)(F)F)C[C@H]1CO, C10H15F3O3**

31
CC(=O)O[C@H]1CC[C@H](C(F)(F)F)C[C@H]1CO C10H15F3O3
C -3.154 -1.560 -0.894
O -1.007 -0.001 3.220
H -0.641 1.848 2.493
C 1.171 0.846 -1.169
H 1.108 -2.112 -0.884
C 0.297 0.431 1.193
H 1.206 0.421 1.802
F 0.970 2.888 -2.325
C 0.160 -0.984 0.657
H 0.436 0.395 -1.838
C 1.411 -1.406 -0.112
H 1.015 2.304 0.421
O -0.958 -1.046 -0.273
H -4.122 -1.805 -0.473
H -1.776 0.914 1.528
C 1.837 1.927 -1.978
O -2.346 -1.744 1.361
H -3.201 -0.618 -1.435
C 0.455 1.444 0.051
F 2.361 1.445 -3.114
H -0.047 -1.681 1.464
H -1.502 -0.768 2.911
H -0.525 1.812 -0.253
H -2.849 -2.331 -1.599
H 2.761 -0.567 -1.578
C -2.137 -1.467 0.203
C 2.164 -0.226 -0.734
C -0.848 0.849 2.108
H 2.853 0.210 -0.009
F 2.836 2.523 -1.311
H 2.072 -1.942 0.569

Frequencies (harmonic, cm-1): 42, 45, 54, 83, 98, 118, 135, 159, 181, 213, 225, 238, 268, 300, 340, 371, 420, 425, 477, 518, 554, 562, 567, 587, 615, 641, 667, 698, 795, 839, 869, 908, 921, 948, 962, 996, 997, 1046, 1068, 1073, 1098, 1108, 1109, 1143, 1152, 1162, 1199, 1220, 1228, 1272, 1274, 1295, 1305, 1309, 1325, 1359, 1369, 1373, 1386, 1398, 1409, 1414, 1420, 1436, 1441, 1479, 1484, 1488, 1497, 1512, 1516, 1778, 3008, 3038, 3051, 3053, 3058, 3066, 3072, 3082, 3099, 3100, 3115, 3121, 3141, 3184, 3766
Zero-point energy: 6.877 eV
Entropy at 298.15 K (vibrations below 60 cm^-1 counted as 60): 529.9 J/(mol K)
Rotational constants (GHz): 0.876, 0.303, 0.278

**CC(=O)O[C@H]1CC[C@H](C(F)(F)F)C[C@@H]1CO, C10H15F3O3**

31
CC(=O)O[C@H]1CC[C@H](C(F)(F)F)C[C@@H]1CO C10H15F3O3
H -0.910 0.155 -1.067
C 1.809 0.026 -1.573
C 0.292 3.102 2.076
C 0.310 1.673 1.592
H 0.879 1.120 2.345
H 0.508 2.179 -0.490
H 2.044 1.945 0.333
H 1.160 0.410 -2.370
H 1.629 -0.491 0.486
H -0.424 -3.747 -2.532
O 2.271 -1.276 -1.878
C -1.102 1.099 1.512
H -1.586 1.147 2.486
O -2.417 -1.630 -1.492
H 1.539 -1.875 -1.715
C -1.216 -3.696 -1.787
C -1.060 -0.342 1.016
C 1.074 0.113 -0.240
C 1.028 1.561 0.249
F 1.531 3.598 2.199
H 2.696 0.658 -1.539
H -0.911 -4.301 -0.936
O -0.286 -1.787 -0.780
H -2.141 -4.074 -2.205
H -1.697 1.705 0.824
F -0.373 3.912 1.240
F -0.293 3.210 3.276
C -0.350 -0.415 -0.322
H -2.070 -0.735 0.916
H -0.521 -0.970 1.730
C -1.412 -2.275 -1.354

Frequencies (harmonic, cm-1): 42, 54, 60, 72, 87, 100, 129, 149, 167, 208, 226, 258, 286, 314, 333, 391, 400, 421, 451, 466, 494, 520, 560, 571, 595, 612, 665, 712, 805, 861, 863, 901, 926, 955, 984, 1010, 1021, 1065, 1069, 1074, 1078, 1108, 1123, 1133, 1150, 1173, 1184, 1221, 1229, 1267, 1274, 1280, 1295, 1312, 1332, 1342, 1360, 1369, 1385, 1389, 1405, 1416, 1424, 1433, 1453, 1481, 1490, 1496, 1500, 1512, 1521, 1807, 2987, 3025, 3034, 3037, 3044, 3053, 3060, 3064, 3087, 3100, 3109, 3115, 3138, 3183, 3827
Zero-point energy: 6.861 eV
Entropy at 298.15 K (vibrations below 60 cm^-1 counted as 60): 536.9 J/(mol K)
Rotational constants (GHz): 0.999, 0.263, 0.225